## Electron affinities of radicals, calculated (gas phase, 298.15 K, ±0.5 kcal/mol)

radical,anion,electron affinity (kcal/mol)
[CH2]S(=O)(=O)CC#CCC1CC1,[CH2-]S(=O)(=O)CC#CCC1CC1,56.4
CS(=O)(=O)[CH]C#CCC1CC1,CS(=O)(=O)[CH-]C#CCC1CC1,52.7
COC(=O)[C]1NC1c1ccc(F)cc1,COC(=O)[C-]1NC1c1ccc(F)cc1,42.5
COC(=O)C1[N]C1c1ccc(F)cc1,COC(=O)C1[N-]C1c1ccc(F)cc1,44.0
[C]#CCC1C=CC(P(C)C)C=C1,[C-]#CCC1C=CC(P(C)C)C=C1,71.0
CSCOC(=O)[C](N)C=O,CSCOC(=O)[C-](N)C=O,49.3
CSCOC(=O)C([NH])C=O,CSCOC(=O)C([NH-])C=O,48.9